## Isomers, computed (isolated molecules, 298.15 K, machine-learned potential, ±0.3 kcal/mol)

### C3H4N4OS

| isomer | enthalpy above the lowest of these (kcal/mol) |
| --- | --- |
| O/N=C\n1cc(S)nn1 | 39.7 |
| NNc1nc(C=O)ns1 | 0.0 |

### C12H21N5O2

| isomer | enthalpy above the lowest of these (kcal/mol) |
| --- | --- |
| CCNC(=O)[C@](N)(C(N)=O)[C@@H]1CCCN[C@H]1C#CN | 4.8 |
| CCNC(=O)[C@](N)(C(N)=O)[C@H]1CCCN[C@H]1C#CN | 0.2 |
| CCNC(=O)[C@](N)(C(N)=O)[C@H]1CCCN[C@@H]1C#CN | 0.0 |
| CCNC(=O)[C@](N)(C(N)=O)[C@@H]1CCCN[C@@H]1C#CN | 0.6 |